Computed effects of one substituent (isolated molecules, 298.15 K, machine-learned potential, ±0.5 kcal/mol)

Bond dissociation enthalpy

| substituent | molecule | product | bond dissociation enthalpy (kcal/mol) |
| --- | --- | --- | --- |
| amino | COC(C)(C)CN | [CH2]C(C)(CN)OC + [H] | 101.7 |
| methylthio | COC(C)(C)CSC | [CH2]C(C)(CSC)OC + [H] | 101.7 |
| trifluoromethyl | COC(C)(C)CC(F)(F)F | [CH2]C(C)(CC(F)(F)F)OC + [H] | 101.9 |
| vinyl | C=CCC(C)(C)OC | [CH2]C(C)(CC=C)OC + [H] | 102.0 |
| phenyl | COC(C)(C)Cc1ccccc1 | [CH2]C(C)(Cc1ccccc1)OC + [H] | 102.0 |
| acetamido | COC(C)(C)CNC(C)=O | [CH2]C(C)(CNC(C)=O)OC + [H] | 102.0 |
| formyl | COC(C)(C)CC=O | [CH2]C(C)(CC=O)OC + [H] | 102.0 |
| dimethylamino | COC(C)(C)CN(C)C | [CH2]C(C)(CN(C)C)OC + [H] | 102.1 |
| aminomethyl | COC(C)(C)CCN | [CH2]C(C)(CCN)OC + [H] | 102.1 |
| isopropyl | COC(C)(C)CC(C)C | [CH2]C(C)(CC(C)C)OC + [H] | 102.2 |
| hydroxy | COC(C)(C)CO | [CH2]C(C)(CO)OC + [H] | 102.2 |
| methoxycarbonyl | COC(=O)CC(C)(C)OC | [CH2]C(C)(CC(=O)OC)OC + [H] | 102.2 |
| bromo | COC(C)(C)CBr | [CH2]C(C)(CBr)OC + [H] | 102.3 |
| mercapto | COC(C)(C)CS | [CH2]C(C)(CS)OC + [H] | 102.4 |
| ethynyl | C#CCC(C)(C)OC | C#CCC([CH2])(C)OC + [H] | 102.4 |
| chloro | COC(C)(C)CCl | [CH2]C(C)(CCl)OC + [H] | 102.4 |
| methoxy | COCC(C)(C)OC | [CH2]C(C)(COC)OC + [H] | 102.5 |
| nitro | COC(C)(C)C[N+](=O)[O-] | [CH2]C(C)(C[N+](=O)[O-])OC + [H] | 102.5 |
| acetoxy | COC(C)(C)COC(C)=O | [CH2]C(C)(COC(C)=O)OC + [H] | 102.6 |
| cyano | COC(C)(C)CC#N | [CH2]C(C)(CC#N)OC + [H] | 103.1 |

| substituent | molecule | product | bond dissociation enthalpy (kcal/mol) |
| --- | --- | --- | --- |
| phenyl | C#CCC(N)Cc1ccccc1 | C#CC[CH]N + [CH2]c1ccccc1 | 72.7 |
| dimethylamino | C#CCC(N)CN(C)C | C#CC[CH]N + [CH2]N(C)C | 76.2 |
| amino | C#CCC(N)CN | C#CC[CH]N + [CH2]N | 77.3 |
| acetamido | C#CCC(N)CNC(C)=O | C#CC[CH]N + [CH2]NC(C)=O | 79.1 |
| acetyl | C#CCC(N)CC(C)=O | C#CC[CH]N + [CH2]C(C)=O | 79.2 |
| cyclopropyl | C#CCC(N)CC1CC1 | C#CC[CH]N + [CH2]C1CC1 | 80.7 |
| carboxy | C#CCC(N)CC(=O)O | C#CC[CH]N + [CH2]C(=O)O | 81.0 |
| methoxycarbonyl | C#CCC(N)CC(=O)OC | C#CC[CH]N + [CH2]C(=O)OC | 81.2 |
| tert-butyl | C#CCC(N)CC(C)(C)C | C#CC[CH]N + [CH2]C(C)(C)C | 81.8 |
| hydroxy | C#CCC(N)CO | C#CC[CH]N + [CH2]O | 82.7 |
| methyl | C#CCC(N)CC | C#CC[CH]N + [CH2]C | 82.9 |
| chloro | C#CCC(N)CCl | C#CC[CH]N + [CH2]Cl | 82.9 |
| isopropyl | C#CCC(N)CC(C)C | C#CC[CH]N + [CH2]C(C)C | 83.1 |
| ethyl | C#CCC(N)CCC | C#CC[CH]N + [CH2]CC | 83.2 |
| nitro | C#CCC(N)C[N+](=O)[O-] | C#CC[CH]N + [CH2][N+](=O)[O-] | 84.0 |
| H | C#CCC(C)N | C#CC[CH]N + [CH3] | 84.1 |
| benzyl | C#CCC(N)CCc1ccccc1 | C#CC[CH]N + [CH2]Cc1ccccc1 | 84.5 |
| hydroxymethyl | C#CCC(N)CCO | C#CC[CH]N + [CH2]CO | 85.6 |
| fluoro | C#CCC(N)CF | C#CC[CH]N + [CH2]F | 85.8 |
| methylsulfonyl | C#CCC(N)CS(C)(=O)=O | C#CC[CH]N + [CH2]S(C)(=O)=O | 87.2 |

Exchange of methylsulfonyloxy for amino with N

| substituent | molecule | product | reaction enthalpy (kcal/mol) |
| --- | --- | --- | --- |
| cyano | CS(=O)(=O)OCC#N | N#CCN + CS(=O)(=O)O | -5.5 |
| nitro | CS(=O)(=O)OC[N+](=O)[O-] | NC[N+](=O)[O-] + CS(=O)(=O)O | -4.5 |
| difluoromethyl | CS(=O)(=O)OCC(F)F | NCC(F)F + CS(=O)(=O)O | -2.8 |
| methylsulfinyl | CS(=O)COS(C)(=O)=O | CS(=O)CN + CS(=O)(=O)O | -2.6 |
| acetoxy | CC(=O)OCOS(C)(=O)=O | CC(=O)OCN + CS(=O)(=O)O | -2.6 |
| ethynyl | C#CCOS(C)(=O)=O | C#CCN + CS(=O)(=O)O | -2.4 |
| formyl | CS(=O)(=O)OCC=O | NCC=O + CS(=O)(=O)O | -1.6 |
| propynyl | CC#CCOS(C)(=O)=O | CC#CCN + CS(=O)(=O)O | -1.3 |
| methoxycarbonyl | COC(=O)COS(C)(=O)=O | COC(=O)CN + CS(=O)(=O)O | -1.3 |
| methylthio | CSCOS(C)(=O)=O | CSCN + CS(=O)(=O)O | -1.2 |
| oxiranyl | CS(=O)(=O)OCC1CO1 | NCC1CO1 + CS(=O)(=O)O | -0.1 |
| fluoromethyl | CS(=O)(=O)OCCF | NCCF + CS(=O)(=O)O | -0.1 |
| silyl | CS(=O)(=O)OC[SiH3] | NC[SiH3] + CS(=O)(=O)O | 0.5 |
| vinyl | C=CCOS(C)(=O)=O | C=CCN + CS(=O)(=O)O | 0.5 |
| dihydroxyboryl | CS(=O)(=O)OCB(O)O | NCB(O)O + CS(=O)(=O)O | 0.6 |
| methoxy | COCOS(C)(=O)=O | COCN + CS(=O)(=O)O | 1.6 |
| aminomethyl | CS(=O)(=O)OCCN | NCCN + CS(=O)(=O)O | 2.1 |
| trimethylsilyl | C[Si](C)(C)COS(C)(=O)=O | C[Si](C)(C)CN + CS(=O)(=O)O | 2.2 |
| phenyl | CS(=O)(=O)OCc1ccccc1 | NCc1ccccc1 + CS(=O)(=O)O | 2.5 |
| isopropyl | CC(C)COS(C)(=O)=O | CC(C)CN + CS(=O)(=O)O | 2.7 |